## Calculated geometry and vibrations (isolated molecules, Å, at the energy minimum)

### CSC/C(N)=N/O, C3H8N2OS

Frequencies (harmonic, cm-1): 62, 78, 155, 192, 246, 317, 326, 364, 399, 488, 550, 615, 680, 723, 776, 876, 916, 958, 982, 1015, 1130, 1190, 1268, 1352, 1362, 1433, 1462, 1475, 1488, 1625, 1731, 3047, 3068, 3133, 3137, 3151, 3568, 3686, 3866
Zero-point energy: 75.6 kcal/mol
Entropy at 298.15 K (vibrations below 60 cm^-1 counted as 60): 383.1 J/(mol K)
Rotational constants (GHz): 4.232, 1.234, 1.153

15
C3H8N2OS
C 0.3779 -1.2063 -0.5997
H -0.5334 0.9355 -2.3412
N 1.5708 0.4608 0.5875
H 1.1057 -0.9183 -1.3542
O 1.6242 1.1587 1.8248
C 0.5921 -0.3707 0.6205
C -1.3100 0.6934 -1.6193
H -0.1882 0.1292 2.4060
H 2.3753 1.7387 1.6934
H -1.1634 1.2778 -0.7136
N -0.2287 -0.5799 1.6941
H -1.1494 -0.9133 1.4605
H 0.5122 -2.2607 -0.3586
S -1.3023 -1.0702 -1.2556
H -2.2829 0.9252 -2.0447

### CSC/C(N)=N\O, C3H8N2OS

Frequencies (harmonic, cm-1): 39, 84, 161, 191, 263, 272, 334, 343, 386, 440, 583, 594, 721, 737, 777, 857, 891, 974, 984, 1016, 1156, 1192, 1265, 1356, 1364, 1434, 1464, 1475, 1489, 1641, 1721, 3046, 3086, 3136, 3152, 3166, 3535, 3642, 3858
Zero-point energy: 75.5 kcal/mol
Entropy at 298.15 K (vibrations below 60 cm^-1 counted as 60): 383.6 J/(mol K)
Rotational constants (GHz): 2.983, 1.630, 1.284

15
C3H8N2OS
H 1.2204 0.5733 1.1321
H -0.6231 2.9762 0.1263
O -0.1626 2.1747 0.3798
N -1.7544 -0.9462 0.8227
H 0.6041 -0.8432 2.0070
S 1.2825 -1.4591 -0.1609
N -1.2162 1.2272 0.3535
C -0.8122 0.0655 0.7130
H 1.5962 -0.9701 -2.4473
H 1.8736 0.4802 -1.4595
H 0.2149 -0.0566 -1.8080
C 1.2324 -0.3853 -1.6064
H -2.6408 -0.6975 0.4112
C 0.5946 -0.3087 1.0583
H -1.4094 -1.8302 0.4783

### CC(=O)OCC[N+](C)(C)[O-], C6H13NO3

Frequencies (harmonic, cm-1): 43, 48, 67, 86, 148, 218, 255, 288, 299, 332, 382, 425, 444, 469, 492, 561, 616, 653, 744, 847, 912, 916, 967, 982, 1020, 1036, 1074, 1085, 1118, 1132, 1201, 1235, 1268, 1287, 1303, 1349, 1392, 1410, 1420, 1425, 1455, 1467, 1478, 1480, 1488, 1491, 1494, 1496, 1516, 1797, 3049, 3055, 3066, 3076, 3099, 3140, 3142, 3155, 3162, 3167, 3182, 3187, 3202
Zero-point energy: 124.1 kcal/mol
Entropy at 298.15 K (vibrations below 60 cm^-1 counted as 60): 440.8 J/(mol K)
Rotational constants (GHz): 2.740, 0.697, 0.675

23
C6H13NO3
H -1.1618 3.1840 0.5371
O -2.4967 0.4802 1.2496
H 1.0522 0.8495 -1.1856
H -2.6134 3.0814 -0.4447
O -1.2964 0.8412 -0.6165
H 1.8697 -2.8355 0.5222
H -2.1110 -1.0542 -0.5764
H 3.1810 -1.7244 0.0902
C -0.1183 -1.1648 0.1725
C 1.7126 0.3452 -0.4915
H -0.8246 -0.7540 -1.7842
H 1.6865 0.8247 0.4871
H -0.2973 -2.2327 0.2708
H -2.7477 3.0264 1.3317
C -1.1498 -0.5835 -0.7621
C -2.1505 2.7336 0.4761
N 1.2702 -1.0693 -0.3917
H -0.1527 -0.6957 1.1554
H 2.1551 -1.3708 1.5194
C -2.0234 1.2407 0.4437
C 2.1870 -1.7987 0.5173
H 2.7205 0.3232 -0.8912
O 1.3090 -1.6467 -1.6292

### C1CNCC[C@@H](OC2SCCS2)C1, C9H17NOS2

Frequencies (harmonic, cm-1): 38, 45, 52, 90, 141, 179, 203, 237, 269, 316, 351, 382, 399, 428, 441, 468, 495, 549, 575, 698, 708, 749, 752, 780, 816, 844, 869, 878, 901, 926, 966, 977, 1004, 1024, 1044, 1048, 1080, 1092, 1124, 1134, 1172, 1179, 1181, 1200, 1222, 1250, 1266, 1281, 1288, 1317, 1327, 1336, 1356, 1366, 1379, 1395, 1407, 1419, 1433, 1468, 1484, 1484, 1485, 1489, 1496, 1505, 1514, 2938, 2966, 3022, 3028, 3033, 3042, 3055, 3063, 3067, 3074, 3075, 3078, 3080, 3096, 3119, 3133, 3560
Zero-point energy: 163.3 kcal/mol
Entropy at 298.15 K (vibrations below 60 cm^-1 counted as 60): 478.3 J/(mol K)
Rotational constants (GHz): 1.407, 0.306, 0.293

30
C9H17NOS2
C 2.0230 -0.5883 -0.2607
H -0.1301 -0.3561 0.8918
H 2.2794 0.1739 0.4780
H -0.3150 1.4419 2.3431
H -1.3713 -0.0175 -1.8134
C 2.3401 -3.1057 -0.8713
H -3.7059 0.7389 1.5093
H -1.6533 -1.2611 -0.6037
H -2.5435 2.3132 2.5783
C -1.5043 -0.1899 -0.7431
S 3.3535 -0.6769 -1.4883
O 0.8356 -0.2731 -0.9285
C -0.6798 2.1044 1.5542
H -3.6202 0.0134 -0.5479
C -2.7322 0.5786 -0.2657
H 4.4603 -2.7231 -0.8722
N -2.7539 0.7937 1.1808
H -0.3516 3.1152 1.8053
C 3.5840 -2.4792 -1.4689
C -2.2000 2.0874 1.5683
H -0.4350 2.2678 -0.6031
C -0.0406 1.6825 0.2321
H 2.5061 -4.1433 -0.5871
H 3.7388 -2.8025 -2.4973
H 1.0275 1.9025 0.2818
H -2.7918 1.5408 -0.7923
H 1.4991 -3.0454 -1.5601
C -0.2046 0.1922 -0.0523
H -2.5703 2.8877 0.9088
S 1.9560 -2.1719 0.6239

### N#CC[C@@H]1C[C@H]1CO, C6H9NO

Frequencies (harmonic, cm-1): 55, 87, 126, 206, 258, 327, 363, 368, 393, 470, 563, 786, 821, 870, 931, 947, 988, 1010, 1048, 1077, 1104, 1122, 1156, 1182, 1224, 1234, 1275, 1320, 1341, 1380, 1423, 1459, 1477, 1513, 1520, 2296, 2995, 3059, 3098, 3105, 3144, 3156, 3160, 3234, 3822
Zero-point energy: 89.3 kcal/mol
Entropy at 298.15 K (vibrations below 60 cm^-1 counted as 60): 380.9 J/(mol K)
Rotational constants (GHz): 2.747, 1.481, 1.016

17
C6H9NO
H 1.7915 1.6733 1.4607
H -1.7840 -1.4217 0.4196
H 0.5179 -0.3983 -1.3549
H 1.9673 -1.2982 0.4473
C 0.9183 -1.1737 0.6712
C 0.0324 -0.6455 -0.4192
N -2.8853 0.6319 -1.7034
H -1.3933 -2.0881 -1.1597
C 0.3776 0.2271 0.7536
H 2.0669 1.1134 -0.1895
C -2.2420 -0.1828 -1.1942
O 0.5942 2.5508 0.1110
H 0.5054 -1.9122 1.3424
C -1.3728 -1.1779 -0.5605
H 0.0302 2.3083 -0.6275
C 1.2925 1.3942 0.5341
H -0.4169 0.3994 1.4689

### O=C(CCCO)[C@@H](O)[C@@H]1CO1, C7H12O4

Frequencies (harmonic, cm-1): 41, 64, 98, 133, 151, 198, 214, 280, 313, 328, 378, 397, 475, 506, 537, 579, 591, 714, 784, 831, 856, 881, 892, 972, 978, 1022, 1081, 1095, 1119, 1124, 1149, 1164, 1176, 1183, 1210, 1249, 1275, 1284, 1308, 1319, 1365, 1387, 1409, 1414, 1441, 1472, 1484, 1500, 1524, 1533, 1756, 2995, 3012, 3044, 3071, 3094, 3102, 3127, 3128, 3152, 3230, 3679, 3731
Zero-point energy: 120.9 kcal/mol
Entropy at 298.15 K (vibrations below 60 cm^-1 counted as 60): 438.3 J/(mol K)
Rotational constants (GHz): 1.239, 1.008, 0.658

23
C7H12O4
H 2.9658 1.3121 -2.0502
H 0.7687 -1.2030 0.8011
C -1.6093 -1.4685 -0.6297
C 1.5978 1.0775 -0.3386
O 0.0863 2.7745 0.3348
C -1.3525 -1.6051 0.8641
C -0.0986 -0.8799 1.3756
H 1.1743 1.3868 -2.4695
O 1.7412 -0.1340 -1.0908
O -0.5432 -1.9455 -1.4230
H -2.4759 -2.0732 -0.8920
C 0.1913 1.4025 0.0940
H -0.4749 1.0987 -0.7239
H 0.2061 -1.3414 -1.3541
H 0.0585 -1.1457 2.4195
O -0.6855 1.2476 2.2728
H -1.2333 -2.6641 1.0931
H -0.3183 2.8496 1.2124
C -0.2318 0.6189 1.3379
H 2.3770 1.2472 0.3956
H -1.8608 -0.4340 -0.8866
C 1.9433 1.1252 -1.7548
H -2.2262 -1.2461 1.4124